Conformers of CC(=O)CC[C@H](C)OC(=O)C[S@@](C)=O, computed (gas phase, atoms numbered as in the SMILES, hydrogens last, ±0.1 kcal/mol)

conformer	shape	ΔE (kcal/mol)
1	C1-C2-C4-C5 180°; C2-C4-C5-C6 142°; C4-C5-C6-C7 61°; C5-C6-O8-C9 -76°; C6-O8-C9-O10 -7°	0.00
2	C1-C2-C4-C5 175°; C2-C4-C5-C6 -174°; C4-C5-C6-C7 -177°; C5-C6-O8-C9 -143°; C6-O8-C9-O10 -4°	0.33
3	C1-C2-C4-C5 -95°; C2-C4-C5-C6 178°; C4-C5-C6-C7 57°; C5-C6-O8-C9 -80°; C6-O8-C9-O10 -5°	1.24
4	C1-C2-C4-C5 175°; C2-C4-C5-C6 -174°; C4-C5-C6-C7 -177°; C5-C6-O8-C9 -143°; C6-O8-C9-O10 -5°	1.91
5	C1-C2-C4-C5 -173°; C2-C4-C5-C6 73°; C4-C5-C6-C7 -175°; C5-C6-O8-C9 -159°; C6-O8-C9-O10 2°	2.82